Conformers, calculated (gas phase, atoms numbered as in the SMILES, hydrogens last, ±0.4 kJ/mol)

CSc1nn(C#C[C@@H]2CNCN2)c2cnc(NN)nc12:

| conformer | shape | energy above the lowest (kJ/mol) |
| --- | --- | --- |
| 1 | C1-S2-C3-N4 0°; N15-C16-N17-N18 -166°; C16-N17-N18-H33 -82° | 0.0 |
| 2 | C1-S2-C3-N4 -1°; N15-C16-N17-N18 166°; C16-N17-N18-H33 81° | 0.4 |
| 3 | C1-S2-C3-N4 -1°; N15-C16-N17-N18 -166°; C16-N17-N18-H33 32° | 0.8 |
| 4 | C1-S2-C3-N4 -1°; N15-C16-N17-N18 18°; C16-N17-N18-H33 35° | 6.1 |

CSc1nn(P(C)C)nc1O:

| conformer | shape | energy above the lowest (kJ/mol) |
| --- | --- | --- |
| 1 | C1-S2-C3-N4 0°; N4-N5-P6-C7 130°; N9-C10-O11-H21 0° | 0.0 |
| 2 | C1-S2-C3-N4 0°; N4-N5-P6-C7 50°; N9-C10-O11-H21 0° | 0.2 |
| 3 | C1-S2-C3-N4 -128°; N4-N5-P6-C7 45°; N9-C10-O11-H21 -2° | 3.0 |
| 4 | C1-S2-C3-N4 1°; N4-N5-P6-C7 130°; N9-C10-O11-H21 -180° | 7.0 |
| 5 | C1-S2-C3-N4 -6°; N4-N5-P6-C7 -137°; N9-C10-O11-H21 2° | 9.1 |

CSc1nnc(C#CN)o1:

| conformer | shape | energy above the lowest (kJ/mol) |
| --- | --- | --- |
| 1 | C1-S2-C3-N4 0° | 0.0 |
| 2 | C1-S2-C3-N4 180° | 9.3 |

15
CSc1nnc(C#CN)o1 conformer 1, 0.0 kJ/mol
C 2.71 -1.52 -2.36
S 2.75 -0.31 -1.03
C 1.07 -0.34 -0.64
N 0.12 -1.04 -1.19
N -1.05 -0.69 -0.51
C -0.70 0.19 0.38
C -1.51 0.85 1.32
C -2.23 1.41 2.12
N -2.97 2.06 3.04
O 0.64 0.46 0.35
H 3.74 -1.60 -2.71
H 2.36 -2.47 -2.00
H 2.07 -1.17 -3.17
H -3.41 1.46 3.72
H -3.61 2.73 2.66

15
CSc1nnc(C#CN)o1 conformer 2, 9.3 kJ/mol
C -2.43 -0.30 2.15
S -1.96 1.44 2.24
C -0.69 1.47 1.07
N 0.01 2.51 0.73
N 0.91 2.05 -0.23
C 0.68 0.79 -0.39
C 1.32 -0.12 -1.25
C 1.88 -0.89 -2.00
N 2.47 -1.79 -2.80
O -0.34 0.34 0.42
H -1.60 -0.94 2.43
H -3.24 -0.41 2.86
H -2.78 -0.55 1.15
H 3.44 -1.98 -2.59
H 2.33 -1.63 -3.79

CSc1nnc(C(C)C)s1:

| conformer | shape | energy above the lowest (kJ/mol) |
| --- | --- | --- |
| 1 | C1-S2-C3-N4 0°; N5-C6-C7-C8 -117° | 0.0 |
| 2 | C1-S2-C3-N4 0°; N5-C6-C7-C8 22° | 1.6 |
| 3 | C1-S2-C3-N4 1°; N5-C6-C7-C8 -88° | 1.9 |

CSc1nnc([C@@H](C)CNO)s1:

| conformer | shape | energy above the lowest (kJ/mol) |
| --- | --- | --- |
| 1 | C1-S2-C3-N4 0°; N5-C6-C7-C8 143°; C6-C7-C9-N10 42°; C7-C9-N10-O11 64°; C9-N10-O11-H23 -102°; hydrogen bond O11-H···N5 2.27 Å | 0.0 |
| 2 | C1-S2-C3-N4 -2°; N5-C6-C7-C8 135°; C6-C7-C9-N10 65°; C7-C9-N10-O11 -83°; C9-N10-O11-H23 111° | 5.4 |
| 3 | C1-S2-C3-N4 1°; N5-C6-C7-C8 -51°; C6-C7-C9-N10 59°; C7-C9-N10-O11 75°; C9-N10-O11-H23 -130° | 5.7 |
| 4 | C1-S2-C3-N4 0°; N5-C6-C7-C8 -63°; C6-C7-C9-N10 180°; C7-C9-N10-O11 -52°; C9-N10-O11-H23 -126° | 7.8 |
| 5 | C1-S2-C3-N4 0°; N5-C6-C7-C8 108°; C6-C7-C9-N10 55°; C7-C9-N10-O11 171°; C9-N10-O11-H23 126° | 9.6 |

CSc1nnc(NC(=O)c2cnc[nH]2)c(OC(F)(F)F)n1:

| conformer | shape | energy above the lowest (kJ/mol) |
| --- | --- | --- |
| 1 | C1-S2-C3-N4 1°; N5-C6-N7-C8 -126°; C6-N7-C8-O9 -6°; N7-C8-C10-C11 5°; C6-C15-O16-C17 -176° | 0.0 |
| 2 | C1-S2-C3-N4 179°; N5-C6-N7-C8 126°; C6-N7-C8-O9 7°; N7-C8-C10-C11 -5°; C6-C15-O16-C17 174° | 2.4 |
| 3 | C1-S2-C3-N4 0°; N5-C6-N7-C8 -1°; C6-N7-C8-O9 -177°; N7-C8-C10-C11 178°; C6-C15-O16-C17 -179°; hydrogen bond N14-H···N5 1.84 Å | 7.4 |
| 4 | C1-S2-C3-N4 0°; N5-C6-N7-C8 0°; C6-N7-C8-O9 0°; N7-C8-C10-C11 0°; C6-C15-O16-C17 -180° | 12.2 |